**Effects of one substituent (computed, isolated molecules, 298.15 K, from a machine-learned potential, ±2 kJ/mol)**

Bond dissociation enthalpy:

substituent	molecule	product	bond dissociation enthalpy (kJ/mol)
dimethylphosphoryl	CP(C)(=O)c1cccc(CC2CC2)c1	CP(C)(=O)c1cccc([CH]C2CC2)c1 + [H]	358
hydroperoxy	OOc1cccc(CC2CC2)c1	OOc1cccc([CH]C2CC2)c1 + [H]	359
H	c1ccc(CC2CC2)cc1 (benzylcyclopropane)	[CH](c1ccccc1)C1CC1 + [H]	360
methoxymethyl	COCc1cccc(CC2CC2)c1	COCc1cccc([CH]C2CC2)c1 + [H]	360
dimethylamino	CN(C)c1cccc(CC2CC2)c1	CN(C)c1cccc([CH]C2CC2)c1 + [H]	360
sulfooxy	O=S(=O)(O)Oc1cccc(CC2CC2)c1	O=S(=O)(O)Oc1cccc([CH]C2CC2)c1 + [H]	360
methylperoxy	COOc1cccc(CC2CC2)c1	COOc1cccc([CH]C2CC2)c1 + [H]	361

Deprotonation enthalpy:

substituent	molecule	product	deprotonation enthalpy (kJ/mol)
carboxy	C=Cc1cccc(C(=O)NCC(=O)O)c1	C=Cc1cccc(C(=O)[N-]CC(=O)O)c1	1392
methylsulfonyl	C=Cc1cccc(C(=O)NCS(C)(=O)=O)c1	C=Cc1cccc(C(=O)[N-]CS(C)(=O)=O)c1	1404
cyano	C=Cc1cccc(C(=O)NCC#N)c1	C=Cc1cccc(C(=O)[N-]CC#N)c1	1407
nitro	C=Cc1cccc(C(=O)NC[N+](=O)[O-])c1	C=Cc1cccc(C(=O)[N-]C[N+](=O)[O-])c1	1411
trifluoromethyl	C=Cc1cccc(C(=O)NCC(F)(F)F)c1	C=Cc1cccc(C(=O)[N-]CC(F)(F)F)c1	1423
fluoro	C=Cc1cccc(C(=O)NCF)c1	C=Cc1cccc(C(=O)[N-]CF)c1	1434
acetamido	C=Cc1cccc(C(=O)NCNC(C)=O)c1	C=Cc1cccc(C(=O)[N-]CNC(C)=O)c1	1436
mercapto	C=Cc1cccc(C(=O)NCS)c1	C=Cc1cccc(C(=O)[N-]CS)c1	1437
methylthio	C=Cc1cccc(C(=O)NCSC)c1	C=Cc1cccc(C(=O)[N-]CSC)c1	1446
acetoxy	C=Cc1cccc(C(=O)NCOC(C)=O)c1	C=Cc1cccc(C(=O)[N-]COC(C)=O)c1	1451
phenyl	C=Cc1cccc(C(=O)NCc2ccccc2)c1	C=Cc1cccc(C(=O)[N-]Cc2ccccc2)c1	1454
methoxycarbonyl	C=Cc1cccc(C(=O)NCC(=O)OC)c1	C=Cc1cccc(C(=O)[N-]CC(=O)OC)c1	1456
amino	C=Cc1cccc(C(=O)NCN)c1	C=Cc1cccc(C(=O)[N-]CN)c1	1459
aminomethyl	C=Cc1cccc(C(=O)NCCN)c1	C=Cc1cccc(C(=O)[N-]CCN)c1	1460
vinyl	C=CCNC(=O)c1cccc(C=C)c1	C=CC[N-]C(=O)c1cccc(C=C)c1	1461
cyclopropyl	C=Cc1cccc(C(=O)NCC2CC2)c1	C=Cc1cccc(C(=O)[N-]CC2CC2)c1	1463
tert-butyl	C=Cc1cccc(C(=O)NCC(C)(C)C)c1	C=Cc1cccc(C(=O)[N-]CC(C)(C)C)c1	1465
isopropyl	C=Cc1cccc(C(=O)NCC(C)C)c1	C=Cc1cccc(C(=O)[N-]CC(C)C)c1	1468
ethyl	C=Cc1cccc(C(=O)NCCC)c1	C=Cc1cccc(C(=O)[N-]CCC)c1	1471
methyl	C=Cc1cccc(C(=O)NCC)c1	C=Cc1cccc(C(=O)[N-]CC)c1	1473

Proton affinity:

substituent	molecule	product	proton affinity (kJ/mol)
nitro	C#CCOc1cccc([N+](=O)[O-])c1	C#CC[OH+]c1cccc([N+](=O)[O-])c1	746
cyano	C#CCOc1cccc(C#N)c1	C#CC[OH+]c1cccc(C#N)c1	747
formyl	C#CCOc1cccc(C=O)c1	C#CC[OH+]c1cccc(C=O)c1	769
fluoro	C#CCOc1cccc(F)c1	C#CC[OH+]c1cccc(F)c1	769
chloro	C#CCOc1cccc(Cl)c1	C#CC[OH+]c1cccc(Cl)c1	770
bromo	C#CCOc1cccc(Br)c1	C#CC[OH+]c1cccc(Br)c1	770
carboxy	C#CCOc1cccc(C(=O)O)c1	C#CC[OH+]c1cccc(C(=O)O)c1	774
ethynyl	C#CCOc1cccc(C#C)c1	C#CC[OH+]c1cccc(C#C)c1	779
carbamoyl	C#CCOc1cccc(C(N)=O)c1	C#CC[OH+]c1cccc(C(N)=O)c1	782
mercapto	C#CCOc1cccc(S)c1	C#CC[OH+]c1cccc(S)c1	783
hydroxy	C#CCOc1cccc(O)c1	C#CC[OH+]c1cccc(O)c1	789
acetoxy	C#CCOc1cccc(OC(C)=O)c1	C#CC[OH+]c1cccc(OC(C)=O)c1	791
phenyl	C#CCOc1cccc(-c2ccccc2)c1	C#CC[OH+]c1cccc(-c2ccccc2)c1	794
methyl	C#CCOc1cccc(C)c1	C#CC[OH+]c1cccc(C)c1	795
methoxy	C#CCOc1cccc(OC)c1	C#CC[OH+]c1cccc(OC)c1	796
tert-butyl	C#CCOc1cccc(C(C)(C)C)c1	C#CC[OH+]c1cccc(C(C)(C)C)c1	800
amino	C#CCOc1cccc(N)c1	C#CC[OH+]c1cccc(N)c1	803
benzyl	C#CCOc1cccc(Cc2ccccc2)c1	C#CC[OH+]c1cccc(Cc2ccccc2)c1	805
acetamido	C#CCOc1cccc(NC(C)=O)c1	C#CC[OH+]c1cccc(NC(C)=O)c1	806
dimethylamino	C#CCOc1cccc(N(C)C)c1	C#CC[OH+]c1cccc(N(C)C)c1	816